Calculated geometry (gas phase, Å, at the energy minimum)

27
C8H15FO2S
C -1.01 -1.15 -1.10
C -2.28 -1.96 -0.98
O 2.29 0.27 2.30
C 1.20 0.55 -0.05
H 2.12 2.94 1.42
H 0.34 1.16 -1.89
C 1.20 2.58 1.88
H -0.27 -1.74 0.83
C 0.02 1.13 -0.84
H -1.64 0.36 0.29
H -2.02 0.74 -1.39
H 1.75 -1.04 -1.35
H -0.16 2.17 -0.55
H -0.68 -1.20 -2.14
H 0.32 3.05 1.45
H 2.14 -1.36 0.34
C -1.26 0.31 -0.73
H 0.27 -2.78 -0.49
O -0.18 0.41 2.22
S 1.10 0.82 1.72
F -3.25 -1.47 -1.84
C 0.07 -1.74 -0.21
H -2.68 -1.91 0.04
C 1.37 -0.95 -0.33
H -2.10 -3.01 -1.24
H 1.23 2.76 2.96
H 2.12 1.06 -0.32

Structure: CS(=O)(=O)[C@H]1CC[C@@H](CF)CC1

27
C8H15FO2S
H 1.92 -1.26 -1.27
C 0.81 -3.31 0.17
H 1.46 1.15 -0.99
H -0.22 -1.40 1.83
C -0.77 -1.49 0.89
O -1.68 2.31 -1.45
C -0.29 0.89 0.27
H -0.37 -2.14 -1.11
H 1.48 -3.67 -0.61
C -1.39 -0.14 0.52
C 0.20 -1.97 -0.19
H 0.79 3.62 0.67
O -1.90 2.82 0.97
F 1.56 -3.19 1.33
C 0.66 0.43 -0.83
C 1.27 -0.93 -0.46
H 0.25 1.09 1.19
S -1.09 2.44 -0.15
H -0.25 4.57 -0.42
H 1.89 -0.82 0.43
H -1.56 -2.22 1.04
H 0.04 -4.06 0.36
H 0.87 3.37 -1.11
C 0.23 3.61 -0.26
H -1.99 -0.24 -0.38
H -2.05 0.21 1.32
H 0.10 0.35 -1.76

Structure: CS(=O)(=O)[C@H]1CC[C@H](CF)CC1

37
C14H20O2S
H -2.52 0.13 -0.93
H 0.38 -1.46 -2.27
C -1.41 -1.69 -1.14
C -2.57 -0.96 -0.89
H 1.89 3.60 2.82
C -2.70 -3.73 -0.83
H -0.41 1.34 0.25
H 2.96 -0.86 0.25
C -1.49 -3.09 -1.10
C 0.34 -0.52 1.08
C -3.78 -1.59 -0.62
H -0.05 1.39 1.97
H 1.01 -2.22 -0.02
H 1.60 1.29 -1.45
H 0.98 -0.82 1.91
H 3.23 1.35 -0.81
H -0.27 0.03 -1.62
C 1.68 1.56 0.67
C 2.23 0.96 -0.62
H -0.60 -3.68 -1.29
C 2.25 -0.56 -0.53
O 0.62 3.68 -0.45
C -3.84 -2.98 -0.58
C 1.18 3.96 2.07
S 1.65 3.34 0.48
O 3.00 3.77 0.24
H 1.24 5.04 1.98
H -4.66 -1.00 -0.44
H -0.66 -0.91 1.29
C 0.88 -1.15 -0.20
C 0.30 1.00 1.01
H -4.78 -3.47 -0.38
H 2.62 -0.97 -1.47
H -2.74 -4.81 -0.81
H 0.16 3.66 2.30
C -0.09 -1.02 -1.39
H 2.38 1.37 1.49

Structure: CS(=O)(=O)[C@H]1CC[C@@H](Cc2ccccc2)CC1

24
C7H13ClO2S
H -1.86 1.54 -1.83
H 0.66 -0.09 2.13
C 1.35 -2.46 -0.48
H -0.64 -0.56 -1.40
C 0.77 0.27 0.01
H -1.67 0.81 2.39
O 2.76 -0.53 -1.48
H -2.68 2.04 0.47
C -1.98 1.23 0.30
C -0.02 -0.04 1.28
H -0.51 -1.00 1.19
H -0.69 2.44 -0.87
H 0.47 0.63 -2.09
C -1.18 1.47 -0.97
H 2.18 -3.15 -0.64
H -0.58 2.00 1.69
H 0.71 -2.44 -1.35
Cl -3.02 -0.23 0.10
S 2.11 -0.88 -0.25
O 2.87 -0.94 0.97
C -1.07 1.04 1.51
H 0.80 -2.74 0.42
H 1.33 1.20 0.14
C -0.13 0.39 -1.21

Structure: CS(=O)(=O)[C@H]1CC[C@@H](Cl)CC1

24
C7H13FO2S
O 1.13 2.47 -1.63
H -1.72 -2.93 -0.01
O 2.79 1.49 -0.05
H 1.20 3.57 0.97
C 0.59 0.18 -0.51
C -0.89 0.32 -0.86
H 1.11 -0.28 -1.36
C -1.51 -1.05 -1.05
F -1.99 -1.39 1.24
C 0.80 -0.67 0.74
H 1.86 -0.76 0.95
H -1.01 0.93 -1.75
H -1.41 0.83 -0.04
H -2.58 -0.96 -1.24
H -1.07 -1.54 -1.92
C 0.17 -2.05 0.54
C -1.29 -1.94 0.15
H -0.38 2.78 0.71
H 0.26 -2.64 1.44
H 0.69 -2.58 -0.26
H 0.32 -0.19 1.59
C 0.67 2.62 0.92
H 0.81 2.07 1.85
S 1.43 1.75 -0.42

Structure: CS(=O)(=O)[C@H]1CC[C@@H](F)CC1

26
C7H15NO2S
N -0.63 0.73 -2.35
S 0.57 0.18 2.46
H 0.56 2.35 3.23
O 1.95 -0.05 2.79
H 1.20 -1.92 -1.34
H 1.72 -0.51 -2.25
H -1.57 0.86 -2.70
H -1.87 -0.66 1.17
H -0.65 2.14 1.94
C 1.27 -0.10 -0.18
C -0.42 -0.67 -1.99
H 0.00 1.00 -3.09
C 0.37 1.93 2.25
H -2.43 -0.89 -1.26
C 1.01 -0.85 -1.49
H -0.56 -1.34 -2.85
C -1.18 -0.32 0.40
H 1.16 0.97 -0.37
H -1.35 0.74 0.24
H 0.41 -1.60 1.09
H 2.28 -0.28 0.17
C -1.41 -1.07 -0.91
H -1.33 -2.15 -0.73
O -0.45 -0.26 3.36
H 1.09 2.30 1.53
C 0.26 -0.54 0.87

Structure: CS(=O)(=O)[C@H]1CC[C@@H](N)CC1